# Reaction thermochemistry, computed (isolated molecules, 298.15 K, ±0.03 eV)

{"reaction": "NCC1COC(C=O)C1 + methanol, CO → COC(O)C1CC(CN)CO1", "type": "addition of methanol to the carbonyl group", "delta_h_ev": -0.620, "delta_g_ev": -0.026}
{"reaction": "NCC1COC(C=O)C1 + hydrogen, [H][H] → NCC1COC(CO)C1", "type": "hydrogenation of the C=O bond", "delta_h_ev": -0.879, "delta_g_ev": -0.487}
{"reaction": "NCC1COC(C=O)C1 + methane, C → formaldehyde, C=O + CC1CC(CN)CO1", "type": "exchange of groups with methane", "delta_h_ev": 0.341, "delta_g_ev": 0.314}
{"reaction": "NCC1COC(C=O)C1 + methane, C → CC1COC(C=O)C1 + methylamine, CN", "type": "exchange of groups with methane", "delta_h_ev": 0.193, "delta_g_ev": 0.110}
{"reaction": "NCC1COC(C=O)C1 + chlorine, ClCl → NCC1COC(Cl)(C=O)C1 + hydrogen chloride, Cl", "type": "chlorination of a saturated carbon", "delta_h_ev": -1.455, "delta_g_ev": -1.425}
{"reaction": "NCC1COC(C=O)C1 + hydrogen cyanide, C#N → N#CC(O)C1CC(CN)CO1", "type": "addition of hydrogen cyanide to the carbonyl group", "delta_h_ev": -0.746, "delta_g_ev": -0.236}
{"reaction": "NCC1COC(C=O)C1 + hydrogen peroxide, OO → NCC1COC(C(=O)O)C1 + water, O", "type": "oxidation of the C(=O)-H group with hydrogen peroxide", "delta_h_ev": -3.861, "delta_g_ev": -3.776}
{"reaction": "NCC1COC(C=O)C1 + methylamine, CN → CN=CC1CC(CN)CO1 + water, O", "type": "imine formation with methylamine", "delta_h_ev": -0.231, "delta_g_ev": -0.151}